Bond strengths (calculated, isolated molecules, 298.15 K, some bonds left out, ±2 kJ/mol):

CON1CCC(C)CC1

bond: radicals formed | bond dissociation enthalpy (kJ/mol)
C-O: methyl radical ([CH3]) + CC1CCN([O])CC1 | 226
N-O: methoxy radical (C[O]) + CC1CC[N]CC1 | 233
C-C: CON1CC[CH]CC1 + methyl radical ([CH3]) | 375
C-H: CON1[CH]CC(C)CC1 + hydrogen atom ([H]) | 398
C-H: [CH2]ON1CCC(C)CC1 + hydrogen atom ([H]) | 403
C-H: CON1CC[C](C)CC1 + hydrogen atom ([H]) | 408
C-H: CON1C[CH]C(C)CC1 + hydrogen atom ([H]) | 420
C-H: [CH2]C1CCN(OC)CC1 + hydrogen atom ([H]) | 426

C=Cc1csc(O)n1

O-H: C=Cc1csc([O])n1 + hydrogen atom ([H]) | 333
C-H: C=[C]c1csc(O)n1 + hydrogen atom ([H]) | 443
C-H: [CH]=Cc1csc(O)n1 + hydrogen atom ([H]) | 471
C-O: C=Cc1cs[c]n1 + hydroxyl radical ([OH]) | 474
C-H: C=Cc1[c]sc(O)n1 + hydrogen atom ([H]) | 497
C-C: vinyl radical ([CH]=C) + Oc1n[c]cs1 | 504

O=C(O)c1coc(O)n1

O-H: [O]c1nc(C(=O)O)co1 + hydrogen atom ([H]) | 335
C-O: O=[C]c1coc(O)n1 + hydroxyl radical ([OH]) | 458
O-H: [O]C(=O)c1coc(O)n1 + hydrogen atom ([H]) | 463
C-C: O=[C]O + Oc1n[c]co1 | 466
C-O: O=C(O)c1co[c]n1 + hydroxyl radical ([OH]) | 513
C-H: O=C(O)c1[c]oc(O)n1 + hydrogen atom ([H]) | 517

Fc1cc(C2CC2)on1

C-H: Fc1cc([C]2CC2)on1 + hydrogen atom ([H]) | 412
C-H: Fc1cc(C2[CH]C2)on1 + hydrogen atom ([H]) | 456
C-C: Fc1c[c]on1 + [CH]1CC1 | 509
C-H: Fc1[c]c(C2CC2)on1 + hydrogen atom ([H]) | 512
C-F: fluorine atom ([F]) + [c]1cc(C2CC2)on1 | 529

C=CC=C=CCC(=C)C

C-C: [CH]=C=CC=C + [CH2]C(=C)C | 251
C-H: C=CC=C=C[CH]C(=C)C + hydrogen atom ([H]) | 335
C-H: C=CC=C=[C]CC(=C)C + hydrogen atom ([H]) | 342
C-H: C=C[C]=C=CCC(=C)C + hydrogen atom ([H]) | 360
C-C: [CH2]C=C=CC=C + C=[C]C | 361
C-H: [CH2]C(=C)CC=C=CC=C + hydrogen atom ([H]) | 373
C-C: vinyl radical ([CH]=C) + [CH]=C=CCC(=C)C | 393
C-C: C=[C]CC=C=CC=C + methyl radical ([CH3]) | 418
C-H: C=[C]C=C=CCC(=C)C + hydrogen atom ([H]) | 460
C-H: [CH]=C(C)CC=C=CC=C + hydrogen atom ([H]) | 469
C-H: [CH]=CC=C=CCC(=C)C + hydrogen atom ([H]) | 471

C#CCBS(C)=O

C-S: C#CCB[S]=O + methyl radical ([CH3]) | 206
C-B: C#C[CH2] + [BH]S(C)=O | 387
C-H: C#CCBS([CH2])=O + hydrogen atom ([H]) | 399
B-H: C#CC[B]S(C)=O + hydrogen atom ([H]) | 438
C-C: [C]#C + [CH2]BS(C)=O | 479

O=C(O)C1CN1CF

C-N: O=C(O)C1C[N]1 + [CH2]F | 358
C-C: O=[C]O + FCN1[CH]C1 | 410
C-H: O=C(O)C1CN1[CH]F + hydrogen atom ([H]) | 417
C-H: O=C(O)[C]1CN1CF + hydrogen atom ([H]) | 428
C-H: O=C(O)C1[CH]N1CF + hydrogen atom ([H]) | 449
C-O: O=[C]C1CN1CF + hydroxyl radical ([OH]) | 459
O-H: [O]C(=O)C1CN1CF + hydrogen atom ([H]) | 461
C-F: [CH2]N1CC1C(=O)O + fluorine atom ([F]) | 472